**Calculated reaction enthalpies from bond strengths (gas phase, 298.15 K, bond dissociation enthalpies in kcal/mol, ±0.5 kcal/mol)**

CC(=O)C=Cc1cccs1 + chloromethane (CCl) -> CC=CC(C)=O + 2-chlorothiophene (Clc1cccs1); broken C-C in CC(=O)C=Cc1cccs1 123.3, C-Cl in chloromethane (CCl) 83.6; formed C-C in CC=CC(C)=O 102.1, C-Cl in 2-chlorothiophene (Clc1cccs1) 97.8; ΔH 206.9 - 199.9 = 7.0 kcal/mol